Electron affinities of radicals (computed, gas phase, 298.15 K, ±0.02 eV)

radical: anion, electron affinity (eV)
[CH2]S(=O)(=O)C(=C=O)Cc1ccc([N+](=O)[O-])cc1: [CH2-]S(=O)(=O)C(=C=O)Cc1ccc([N+](=O)[O-])cc1, 2.799
[CH2]S(=O)(=O)CC(=C=O)OC(F)(F)F: [CH2-]S(=O)(=O)CC(=C=O)OC(F)(F)F, 2.590
CS(=O)(=O)[CH]C(=C=O)OC(F)(F)F: CS(=O)(=O)[CH-]C(=C=O)OC(F)(F)F, 2.650
[CH2]S(=O)CC(=C=O)S(C)=O: [CH2-]S(=O)CC(=C=O)S(C)=O, 2.305